Conformers, calculated (gas phase, atoms numbered as in the SMILES, hydrogens last, ±0.004 eV)

**C#Cc1oc(C(=O)O)cc1-c1ccccc1**

conformer: shape, ΔE (eV)
1: O4-C5-C6-O7 180°; C5-C6-O8-H18 180°; C9-C10-C11-C12 30°, 0.000
2: O4-C5-C6-O7 0°; C5-C6-O8-H18 -180°; C9-C10-C11-C12 -149°, 0.007
3: O4-C5-C6-O7 -180°; C5-C6-O8-H18 0°; C9-C10-C11-C12 30°, 0.071
4: O4-C5-C6-O7 -8°; C5-C6-O8-H18 -6°; C9-C10-C11-C12 149°, 0.258

**C#Cc1oc(Cl)cc1OC(C)=O**

1: C7-C8-O9-C10 0°; C8-O9-C10-C11 -180°, 0.000
2: C7-C8-O9-C10 109°; C8-O9-C10-C11 -4°, 0.168

**C#Cc1oc(N)cc1C(C)=O**

1: O4-C5-N6-H13 -161°; C7-C8-C9-C10 -180°, 0.000
2: O4-C5-N6-H13 -31°; C7-C8-C9-C10 2°, 0.106

**C=Cc1cc(C#N)c(N(C)C)o1**

1: C1-C2-C3-C4 179°; C5-C8-N9-C10 -161°, 0.000
2: C1-C2-C3-C4 0°; C5-C8-N9-C10 157°, 0.079